# Torsional energies (computed, gas phase, the rest relaxed at each angle, atoms numbered as in the SMILES, hydrogens last, from a machine-learned potential, ±0.004 eV)

## Fc1cc(-c2ccncc2)on1

C3-C4-C5-C6 angle (degrees): energy (eV)
- 0: 0.000
- 60: 0.105
- 120: 0.103
- 180: 0.000
- 240: 0.103
- 300: 0.105

## CC(=O)NC1=NNCC1

C2-N4-C5-N6 angle (degrees): energy (eV)
- 0: 0.296
- 60: 0.321
- 120: 0.088
- 180: 0.000
- 240: 0.088
- 300: 0.321